Calculated geometry (isolated molecules, Å, at the energy minimum)

25
C9H13NO2
N 0.8028 0.1089 -0.5314
O -1.8926 -0.6968 0.9434
H 0.1886 -2.4218 -0.7420
C -1.5024 -1.6659 0.3274
O 0.3702 2.2094 -1.2877
H -0.3962 2.8941 0.8159
H 3.0288 2.3976 3.2393
H 0.1333 -2.8350 0.9627
C 0.4506 1.3007 -0.2957
H 1.7503 1.3807 -2.5941
H -0.6733 1.2957 1.5109
H -2.3174 -2.4612 -1.4647
C 1.2233 2.1201 1.8985
C 2.1841 2.2635 2.6110
H -3.4789 -2.3463 -0.1232
C 0.7217 1.7337 -2.5842
H 0.6124 -0.4286 1.5315
H 0.5979 2.5833 -3.2470
H 0.0695 0.9150 -2.8800
H -2.2321 -3.6255 -0.1549
C -2.4544 -2.5846 -0.3895
C 0.0665 1.9322 1.0252
C 0.8756 -0.8464 0.5585
H 1.9049 -1.2009 0.6212
C -0.0332 -2.0221 0.2489

Structure: C#CC/C(=N\CCC(C)=O)OC

22
C7H12N2O
C 0.6169 -3.2901 2.0050
C 1.1948 -1.5602 0.0585
C 0.8834 -2.5140 1.1232
H 2.1032 -1.0172 0.3042
N 0.8843 3.3850 -0.5402
H -1.0537 1.6420 -1.0453
O -1.0980 -0.8957 -0.5896
H 1.2777 4.2797 -0.2823
H 1.6179 2.6964 -0.4247
C -1.2487 -2.1837 -1.1798
H 0.3895 -3.9678 2.7897
H -0.6452 -2.2694 -2.0832
C -0.7220 1.6525 -0.0045
H -0.9929 -2.9772 -0.4811
H -1.0205 3.7545 0.2180
H 1.3683 -2.1006 -0.8733
C 0.1182 -0.5172 -0.1229
H 0.0659 3.0360 1.4129
H -1.5796 1.3890 0.6192
C -0.2148 3.0322 0.3533
H -2.2974 -2.2594 -1.4461
N 0.3526 0.6851 0.1889

Structure: C#CC/C(=N/CCN)OC

24
C8H13NO2
H -4.3595 -3.0394 1.2562
C -1.4053 -1.8150 0.6682
C -0.9600 -0.3879 0.4549
H -1.2148 0.2137 1.3302
H -0.8711 -2.2514 1.5203
H -2.8221 -3.5957 1.9548
H 0.1660 3.8720 -0.2162
C 0.9533 3.1312 -0.1280
N 0.4760 -0.3829 0.2213
H -3.1058 -3.7372 0.2066
H 2.9856 1.5298 0.3580
H 2.8984 -0.1853 -0.0357
H 1.6112 3.1953 -0.9917
H 1.5156 3.3163 0.7870
C 3.0306 1.3584 -2.8422
C 2.5039 0.7950 -0.2886
H 3.2336 1.5728 -3.8618
C 1.0196 0.7329 -0.0180
O 0.2872 1.8733 -0.0683
H -1.4967 0.0412 -0.3939
O -2.7951 -1.8120 0.9022
C -3.2890 -3.1155 1.0888
C 2.8034 1.1055 -1.6866
H -1.1650 -2.4149 -0.2174

Structure: C#CC/C(=N/CCOC)OC

17
C6H8ClNO
C -2.4686 0.6026 -0.9396
C 0.2249 -0.4433 1.3933
H -3.5074 0.2991 -0.9228
H -0.5244 -0.6946 2.1387
Cl -2.4925 2.4013 -0.8972
H 2.1213 0.0862 -0.3747
C -0.5270 0.1105 0.2085
C 1.5364 0.9532 -0.6721
C 1.6557 -2.6050 0.7675
H 0.8772 0.3219 1.8177
H 1.6532 1.7589 0.0512
H 2.2134 -3.4744 0.5221
O 0.1569 0.6237 -0.8302
C 1.0131 -1.6280 1.0558
H -1.9986 0.3301 -1.8811
N -1.7967 0.0595 0.2093
H 1.8631 1.2985 -1.6463

Structure: C#CC/C(=N/CCl)OC

17
C6H8ClNO
Cl -3.1450 0.2899 0.3029
C 0.9537 -2.1195 -1.3502
C 0.0627 1.3495 -0.5155
H -0.0042 -2.5346 -1.6524
C 1.4629 2.2940 1.5479
C 0.8331 1.8770 0.6098
H 1.7282 -2.3619 -2.0686
H -0.9525 1.7450 -0.4892
H 1.2061 -2.4966 -0.3626
C 0.0080 -0.1622 -0.4803
O 0.8912 -0.6905 -1.3317
C -1.6423 -0.2591 1.1382
H 2.0229 2.6684 2.3684
H -1.2315 0.6234 1.6256
H -1.9753 -0.9727 1.8812
H 0.5227 1.6528 -1.4535
N -0.7408 -0.9031 0.2302

Structure: C#CC/C(=N\CCl)OC

29
C9H17NOSi
C 3.0131 1.1063 -0.1205
H -3.3624 -1.6512 -0.6640
O 0.2448 1.3094 -1.4479
N -0.1882 1.3360 0.8050
H 1.9814 2.3923 1.1768
C -1.4843 0.7406 0.5248
C 3.8440 0.2587 -0.3267
H -3.0460 -2.9476 0.4868
H 1.0413 2.9084 -2.5148
H -1.6153 -1.1450 3.1992
C -0.8775 -1.5182 2.4877
H -3.8194 -1.4603 1.0288
H 2.0749 1.4542 -2.4363
H 0.8760 -1.3687 -0.2778
H 4.5803 -0.4865 -0.4981
H -1.8645 0.9855 -0.4713
C 1.9776 2.1106 0.1274
H -0.7772 -2.5937 2.6421
C -3.0566 -1.8637 0.3614
H -0.3813 -1.6286 -1.4858
H 0.0787 -1.0503 2.7224
H 0.5984 1.4517 -3.4189
Si -1.3746 -1.1350 0.7309
H -0.0004 -2.9003 -0.3183
C -0.1019 -1.8215 -0.4497
C 0.5946 1.5755 -0.1593
C 1.0516 1.8184 -2.5039
H -2.1942 1.1195 1.2630
H 2.1870 3.0034 -0.4629

Structure: C#CC/C(=N/C[Si](C)(C)C)OC